**Bond strengths, computed (gas phase, 298.15 K, some bonds left out, ±0.6 kcal/mol)**

**COC(=O)c1cccc(S(=O)(=O)NCCl)c1**

bond,radicals formed,bond dissociation enthalpy (kcal/mol)
C-O,[CH3] + [O]C(=O)c1cccc(S(=O)(=O)NCCl)c1,88.9
C-O,C[O] + O=[C]c1cccc(S(=O)(=O)NCCl)c1,101.5
C-C,CO[C]=O + O=S(=O)(NCCl)c1c[c]ccc1,107.8
C-S,COC(=O)c1c[c]ccc1 + O=[S](=O)NCCl,85.5
N-S,COC(=O)c1cccc([S](=O)=O)c1 + [NH]CCl,74.3
C-N,COC(=O)c1cccc(S([NH])(=O)=O)c1 + [CH2]Cl,88.8
C-Cl,[CH2]NS(=O)(=O)c1cccc(C(=O)OC)c1 + [Cl],80.4
C-H,COC(=O)c1[c]ccc(S(=O)(=O)NCCl)c1 + [H],114.3
C-H,COC(=O)c1c[c]cc(S(=O)(=O)NCCl)c1 + [H],113.6
C-H,COC(=O)c1cc[c]c(S(=O)(=O)NCCl)c1 + [H],115.0
N-H,COC(=O)c1cccc(S(=O)(=O)[N]CCl)c1 + [H],105.2
C-H,COC(=O)c1cccc(S(=O)(=O)N[CH]Cl)c1 + [H],96.3
C-H,COC(=O)c1[c]c(S(=O)(=O)NCCl)ccc1 + [H],115.1

**COC(=O)c1cccc(S(=O)(=O)NCF)c1**

bond,radicals formed,bond dissociation enthalpy (kcal/mol)
C-O,[CH3] + [O]C(=O)c1cccc(S(=O)(=O)NCF)c1,88.8
C-O,C[O] + O=[C]c1cccc(S(=O)(=O)NCF)c1,101.5
C-C,CO[C]=O + O=S(=O)(NCF)c1c[c]ccc1,107.7
C-S,COC(=O)c1c[c]ccc1 + O=[S](=O)NCF,85.5
N-S,COC(=O)c1cccc([S](=O)=O)c1 + [NH]CF,74.1
C-N,COC(=O)c1cccc(S([NH])(=O)=O)c1 + [CH2]F,95.3
C-F,[CH2]NS(=O)(=O)c1cccc(C(=O)OC)c1 + [F],111.7
C-H,COC(=O)c1[c]ccc(S(=O)(=O)NCF)c1 + [H],115.3
C-H,COC(=O)c1c[c]cc(S(=O)(=O)NCF)c1 + [H],113.6
C-H,COC(=O)c1cc[c]c(S(=O)(=O)NCF)c1 + [H],114.6
N-H,COC(=O)c1cccc(S(=O)(=O)[N]CF)c1 + [H],105.3
C-H,COC(=O)c1cccc(S(=O)(=O)N[CH]F)c1 + [H],100.1
C-H,COC(=O)c1[c]c(S(=O)(=O)NCF)ccc1 + [H],115.3